# Reaction enthalpies from bond strengths (calculated, isolated molecules, 298.15 K, bond dissociation enthalpies in kcal/mol, from a machine-learned potential, ±0.6 kcal/mol)

COC1CCC(C(N)=O)C(SC)C1 + chlorine (ClCl) -> hydrogen chloride (Cl) + COC1CC(Cl)C(C(N)=O)C(SC)C1; broken H-C in COC1CCC(C(N)=O)C(SC)C1 99.5, Cl-Cl in chlorine (ClCl) 57.8; formed H-Cl in hydrogen chloride (Cl) 103.0, C-Cl in COC1CC(Cl)C(C(N)=O)C(SC)C1 85.2; ΔH 157.3 - 188.2 = -30.9 kcal/mol

COC1CCC(Cl)CC1CO + water (O) -> OCC1CC(Cl)CCC1O + methanol (CO); broken C-O in COC1CCC(Cl)CC1CO 88.3, O-H in water (O) 118.6; formed C-O in OCC1CC(Cl)CCC1O 97.7, O-H in methanol (CO) 104.7; ΔH 206.9 - 202.4 = 4.5 kcal/mol